**Calculated enthalpies of homolysis (isolated molecules, 298.15 K, from a machine-learned potential, ±2 kJ/mol)**

Cc1ccc2c(F)c[nH]c2c1

bond,radicals formed,enthalpy of homolysis (kJ/mol)
C-F,Cc1ccc2[c]c[nH]c2c1 + [F] (fluorine atom),533.5
C-H,Cc1ccc2c(F)[c][nH]c2c1 + [H] (hydrogen atom),505.2
C-H,Cc1c[c]c2c(F)c[nH]c2c1 + [H] (hydrogen atom),476.1
C-H,Cc1[c]c2[nH]cc(F)c2cc1 + [H] (hydrogen atom),475.8
C-H,Cc1[c]cc2c(F)c[nH]c2c1 + [H] (hydrogen atom),473.3
C-C,[CH3] (methyl radical) + Fc1c[nH]c2c[c]ccc12,432.5
C-H,[CH2]c1ccc2c(F)c[nH]c2c1 + [H] (hydrogen atom),370.7
N-H,Cc1ccc2c(c1)[N]C=C2F + [H] (hydrogen atom),365.7

CP(C)CC(=O)ON=CC1CC1

bond,radicals formed,enthalpy of homolysis (kJ/mol)
C-H,CP(C)CC(=O)ON=CC1[CH]C1 + [H] (hydrogen atom),458.1
C-C,[CH]=NOC(=O)CP(C)C + [CH]1CC1,449.5
C-H,CP(C)CC(=O)ON=[C]C1CC1 + [H] (hydrogen atom),432.4
C-H,[CH2]P(C)CC(=O)ON=CC1CC1 + [H] (hydrogen atom),413.7
C-H,CP(C)CC(=O)ON=C[C]1CC1 + [H] (hydrogen atom),410.0
C-H,CP(C)[CH]C(=O)ON=CC1CC1 + [H] (hydrogen atom),381.8
C-C,[CH2]P(C)C + O=[C]ON=CC1CC1,365.8
C-P,[CH3] (methyl radical) + C[P]CC(=O)ON=CC1CC1,317.5
C-O,CP(C)C[C]=O + [O]N=CC1CC1,309.9
C-P,C[P]C + [CH2]C(=O)ON=CC1CC1,297.8
N-O,CP(C)CC([O])=O + [N]=CC1CC1,213.2

FC(F)C1CCSC1

bond,radicals formed,enthalpy of homolysis (kJ/mol)
C-F,[F] (fluorine atom) + F[CH]C1CCSC1,507.4
C-H,F[C](F)C1CCSC1 + [H] (hydrogen atom),424.9
C-H,FC(F)[C]1CCSC1 + [H] (hydrogen atom),412.7
C-H,FC(F)C1[CH]CSC1 + [H] (hydrogen atom),410.8
C-C,F[CH]F + [CH]1CCSC1,391.3
C-H,FC(F)C1C[CH]SC1 + [H] (hydrogen atom),380.4
C-H,FC(F)C1[CH]SCC1 + [H] (hydrogen atom),379.3

O=Cc1ccc2ccc(-c3ccccc3)nc2c1

bond,radicals formed,enthalpy of homolysis (kJ/mol)
C-H,O=Cc1[c]c2nc(-c3ccccc3)ccc2cc1 + [H] (hydrogen atom),483.5
C-H,O=Cc1[c]cc2ccc(-c3ccccc3)nc2c1 + [H] (hydrogen atom),481.2
C-C,O=Cc1ccc2cc[c]nc2c1 + [c]1ccccc1 (phenyl radical),476.2
C-H,O=Cc1ccc2ccc(-c3cc[c]cc3)nc2c1 + [H] (hydrogen atom),472.4
C-H,O=Cc1c[c]c2ccc(-c3ccccc3)nc2c1 + [H] (hydrogen atom),472.2
C-H,O=Cc1ccc2[c]cc(-c3ccccc3)nc2c1 + [H] (hydrogen atom),471.1
C-H,O=Cc1ccc2ccc(-c3c[c]ccc3)nc2c1 + [H] (hydrogen atom),471.1
C-H,O=Cc1ccc2c[c]c(-c3ccccc3)nc2c1 + [H] (hydrogen atom),467.1
C-H,O=Cc1ccc2ccc(-c3[c]cccc3)nc2c1 + [H] (hydrogen atom),465.2
C-C,[CH]=O (formyl radical) + [c]1ccc2ccc(-c3ccccc3)nc2c1,415.7
C-H,O=[C]c1ccc2ccc(-c3ccccc3)nc2c1 + [H] (hydrogen atom),382.1

CN(C)c1cncc(C(N)=O)c1

bond,radicals formed,enthalpy of homolysis (kJ/mol)
N-H,CN(C)c1cncc(C([NH])=O)c1 + [H] (hydrogen atom),464.7
C-H,CN(C)c1[c]c(C(N)=O)cnc1 + [H] (hydrogen atom),463.5
C-H,CN(C)c1cn[c]c(C(N)=O)c1 + [H] (hydrogen atom),442.2
C-H,CN(C)c1[c]ncc(C(N)=O)c1 + [H] (hydrogen atom),438.2
C-C,CN(C)c1c[c]cnc1 + N[C]=O,422.3
C-N,CN(C)c1cncc([C]=O)c1 + [NH2] (amino radical),413.2
C-N,C[N]C + NC(=O)c1c[c]cnc1,401.6
C-H,[CH2]N(C)c1cncc(C(N)=O)c1 + [H] (hydrogen atom),379.1
C-N,[CH3] (methyl radical) + C[N]c1cncc(C(N)=O)c1,298.1

CC(=O)NCSCOC(C)=O

bond,radicals formed,enthalpy of homolysis (kJ/mol)
N-H,CC(=O)[N]CSCOC(C)=O + [H] (hydrogen atom),455.2
C-H,[CH2]C(=O)NCSCOC(C)=O + [H] (hydrogen atom),414.7
C-H,[CH2]C(=O)OCSCNC(C)=O + [H] (hydrogen atom),411.1
C-O,CC(=O)NCSC[O] + C[C]=O (acetyl radical),408.3
C-N,C[C]=O (acetyl radical) + CC(=O)OCSC[NH],408.2
C-C,CC(=O)NCSCO[C]=O + [CH3] (methyl radical),401.3
C-H,CC(=O)NCS[CH]OC(C)=O + [H] (hydrogen atom),394.8
C-H,CC(=O)N[CH]SCOC(C)=O + [H] (hydrogen atom),391.9
C-N,CC([NH])=O + [CH2]SCOC(C)=O,381.9
C-C,[CH3] (methyl radical) + CC(=O)OCSCN[C]=O,369.9
C-O,[CH2]SCNC(C)=O + CC([O])=O,345.6
C-S,CC(=O)NC[S] + [CH2]OC(C)=O,316.2
C-S,[CH2]NC(C)=O + CC(=O)OC[S],290.8